Calculated conformers (isolated molecules, atoms numbered as in the SMILES, hydrogens last, machine-learned potential, ±0.4 kJ/mol)

**C=CC[C@H]1CCC=C1Cc1ccccc1**

conformer: shape | energy above the lowest (kJ/mol)
- 1: C1-C2-C3-C4 -119°; C2-C3-C4-C5 62°; C7-C8-C9-C10 -120°; C8-C9-C10-C11 49° | 0.00
- 2: C1-C2-C3-C4 115°; C2-C3-C4-C5 62°; C7-C8-C9-C10 -117°; C8-C9-C10-C11 -126° | 1.01
- 3: C1-C2-C3-C4 118°; C2-C3-C4-C5 -57°; C7-C8-C9-C10 -2°; C8-C9-C10-C11 -89° | 2.61
- 4: C1-C2-C3-C4 -118°; C2-C3-C4-C5 62°; C7-C8-C9-C10 -2°; C8-C9-C10-C11 90° | 2.66
- 5: C1-C2-C3-C4 -127°; C2-C3-C4-C5 -67°; C7-C8-C9-C10 -117°; C8-C9-C10-C11 -120° | 3.07

**FCc1cccc(CF)c1**

- 1: F1-C2-C3-C4 0°; C6-C7-C8-F9 -179° | 0.00
- 2: F1-C2-C3-C4 -1°; C6-C7-C8-F9 0° | 1.67
- 3: F1-C2-C3-C4 -179°; C6-C7-C8-F9 -180° | 2.03

**CC(C)[C@H]1CCC[C@H]2CC[C@@H]([C@@H](C)c3ccn[nH]3)[C@@]21CCCN**

- 1: C1-C2-C4-C5 -37°; C10-C11-C12-C13 -59°; C11-C12-C14-C15 -73°; C11-C19-C20-C21 156°; C19-C20-C21-C22 172°; C2 on C4 equatorial; C9 on C8 equatorial; C11 on C19 equatorial; C20 on C19 axial | 0.00
- 2: C1-C2-C4-C5 -44°; C10-C11-C12-C13 -92°; C11-C12-C14-C15 -90°; C11-C19-C20-C21 62°; C19-C20-C21-C22 -178°; hydrogen bond N18-H···N23 2.06 Å | 5.31
- 3: C1-C2-C4-C5 79°; C10-C11-C12-C13 -67°; C11-C12-C14-C15 157°; C11-C19-C20-C21 -79°; C19-C20-C21-C22 -176°; C2 on C4 equatorial; C9 on C8 equatorial; C11 on C19 equatorial; C20 on C19 axial | 29.35
- 4: C1-C2-C4-C5 70°; C10-C11-C12-C13 -62°; C11-C12-C14-C15 104°; C11-C19-C20-C21 61°; C19-C20-C21-C22 -176°; C2 on C4 equatorial; C9 on C8 equatorial; C11 on C19 equatorial; C20 on C19 axial | 32.46
- 5: C1-C2-C4-C5 62°; C10-C11-C12-C13 -56°; C11-C12-C14-C15 122°; C11-C19-C20-C21 66°; C19-C20-C21-C22 178°; C2 on C4 equatorial; C9 on C8 equatorial; C11 on C19 equatorial; C20 on C19 axial | 32.68

**CC(C)[C@H]1CCC[C@@H]2CC[C@H]([C@H](C)c3ccn[nH]3)[C@@]21CCCN**

- 1: C1-C2-C4-C5 63°; C10-C11-C12-C13 152°; C11-C12-C14-C15 75°; C11-C19-C20-C21 -65°; C19-C20-C21-C22 -174° | 0.00
- 2: C1-C2-C4-C5 63°; C10-C11-C12-C13 151°; C11-C12-C14-C15 74°; C11-C19-C20-C21 -65°; C19-C20-C21-C22 -173° | 0.16
- 3: C1-C2-C4-C5 69°; C10-C11-C12-C13 63°; C11-C12-C14-C15 -123°; C11-C19-C20-C21 -59°; C19-C20-C21-C22 -163° | 0.98
- 4: C1-C2-C4-C5 62°; C10-C11-C12-C13 171°; C11-C12-C14-C15 -114°; C11-C19-C20-C21 50°; C19-C20-C21-C22 162° | 9.49
- 5: C1-C2-C4-C5 59°; C10-C11-C12-C13 153°; C11-C12-C14-C15 -112°; C11-C19-C20-C21 59°; C19-C20-C21-C22 -170° | 9.87

**NC(=O)c1nnn(C(=O)Oc2cc(S)[nH]c2O)c1OCS**

- 1: H22-N1-C2-O3 179°; N1-C2-C4-N5 1°; N6-N7-C8-O9 167°; N7-C8-O10-C11 173°; C8-O10-C11-C12 -145°; hydrogen bond O17-H···O9 1.84 Å | 0.00
- 2: H22-N1-C2-O3 -2°; N1-C2-C4-N5 -1°; N6-N7-C8-O9 -21°; N7-C8-O10-C11 173°; C8-O10-C11-C12 -147°; hydrogen bond O17-H···O9 1.83 Å | 3.03
- 3: H22-N1-C2-O3 178°; N1-C2-C4-N5 4°; N6-N7-C8-O9 17°; N7-C8-O10-C11 -170°; C8-O10-C11-C12 147°; hydrogen bond O17-H···O9 1.82 Å | 4.73
- 4: H22-N1-C2-O3 -176°; N1-C2-C4-N5 -7°; N6-N7-C8-O9 22°; N7-C8-O10-C11 -172°; C8-O10-C11-C12 146°; hydrogen bond O17-H···O9 1.83 Å | 5.39
- 5: H22-N1-C2-O3 180°; N1-C2-C4-N5 1°; N6-N7-C8-O9 154°; N7-C8-O10-C11 170°; C8-O10-C11-C12 36° | 13.00

**C=CCOc1cccc(Cl)c1**

- 1: C1-C2-C3-O4 0°; C2-C3-O4-C5 180°; C3-O4-C5-C6 -180° | 0.00
- 2: C1-C2-C3-O4 -1°; C2-C3-O4-C5 -82°; C3-O4-C5-C6 -173° | 0.21
- 3: C1-C2-C3-O4 125°; C2-C3-O4-C5 178°; C3-O4-C5-C6 -180° | 0.30
- 4: C1-C2-C3-O4 0°; C2-C3-O4-C5 -180°; C3-O4-C5-C6 1° | 0.69
- 5: C1-C2-C3-O4 -125°; C2-C3-O4-C5 -178°; C3-O4-C5-C6 -1° | 1.00